Conformers (calculated, isolated molecules, atoms numbered as in the SMILES, hydrogens last, machine-learned potential, ±0.1 kcal/mol):

CC(=O)O[C@H](O)C(C)=O:

conformer: shape, ΔE (kcal/mol)
1: C1-C2-O4-C5 172°; C2-O4-C5-O6 -136°; O4-C5-O6-H14 -99°; O4-C5-C7-C8 -68°; hydrogen bond O6-H···O9 2.03 Å, 0.00
2: C1-C2-O4-C5 -176°; C2-O4-C5-O6 -68°; O4-C5-O6-H14 74°; O4-C5-C7-C8 78°; hydrogen bond O6-H···O3 2.18 Å, 0.24
3: C1-C2-O4-C5 -178°; C2-O4-C5-O6 -68°; O4-C5-O6-H14 74°; O4-C5-C7-C8 72°; hydrogen bond O6-H···O3 2.19 Å, 0.25
4: C1-C2-O4-C5 173°; C2-O4-C5-O6 67°; O4-C5-O6-H14 -65°; O4-C5-C7-C8 155°; hydrogen bond O6-H···O3 2.08 Å, 0.49
5: C1-C2-O4-C5 -179°; C2-O4-C5-O6 -180°; O4-C5-O6-H14 -70°; O4-C5-C7-C8 -132°, 1.73

CC(=O)OCC(=O)[C@H](O)C(C)(C)C:

1: C1-C2-O4-C5 -179°; C2-O4-C5-C6 61°; O4-C5-C6-O7 46°; C5-C6-C8-O9 33°; C6-C8-O9-H20 48°; hydrogen bond O9-H···O3 2.03 Å, 0.00
2: C1-C2-O4-C5 179°; C2-O4-C5-C6 -66°; O4-C5-C6-O7 -28°; C5-C6-C8-O9 -172°; C6-C8-O9-H20 -1°; hydrogen bond O9-H···O7 1.95 Å, 0.81
3: C1-C2-O4-C5 179°; C2-O4-C5-C6 -154°; O4-C5-C6-O7 -152°; C5-C6-C8-O9 -163°; C6-C8-O9-H20 -15°; hydrogen bond O9-H···O7 1.97 Å, 1.46
4: C1-C2-O4-C5 174°; C2-O4-C5-C6 -70°; O4-C5-C6-O7 -8°; C5-C6-C8-O9 23°; C6-C8-O9-H20 93°, 1.46
5: C1-C2-O4-C5 179°; C2-O4-C5-C6 71°; O4-C5-C6-O7 -161°; C5-C6-C8-O9 -159°; C6-C8-O9-H20 -17°; hydrogen bond O9-H···O7 2.00 Å, 1.52

CC(=O)OCC(=O)[C@H](O)C(C)C:

1: C1-C2-O4-C5 -173°; C2-O4-C5-C6 73°; O4-C5-C6-O7 5°; C5-C6-C8-O9 -139°; C6-C8-O9-H19 -35°; hydrogen bond O9-H···O7 2.17 Å, 0.00
2: C1-C2-O4-C5 172°; C2-O4-C5-C6 -74°; O4-C5-C6-O7 0°; C5-C6-C8-O9 9°; C6-C8-O9-H19 179°, 0.19
3: C1-C2-O4-C5 177°; C2-O4-C5-C6 -68°; O4-C5-C6-O7 -21°; C5-C6-C8-O9 -177°; C6-C8-O9-H19 3°; hydrogen bond O9-H···O7 1.98 Å, 0.57
4: C1-C2-O4-C5 -178°; C2-O4-C5-C6 174°; O4-C5-C6-O7 -11°; C5-C6-C8-O9 180°; C6-C8-O9-H19 1°; hydrogen bond O9-H···O7 1.99 Å, 0.91
5: C1-C2-O4-C5 174°; C2-O4-C5-C6 -72°; O4-C5-C6-O7 -5°; C5-C6-C8-O9 22°; C6-C8-O9-H19 85°, 1.72

CC(=O)OCC(=O)[C@H](O)C(N)=O:

1: C1-C2-O4-C5 178°; C2-O4-C5-C6 -68°; O4-C5-C6-O7 -16°; C5-C6-C8-O9 -178°; C6-C8-O9-H19 1°; hydrogen bond O9-H···O7 1.96 Å, 0.00
2: C1-C2-O4-C5 176°; C2-O4-C5-C6 -70°; O4-C5-C6-O7 -7°; C5-C6-C8-O9 14°; C6-C8-O9-H19 -127°; hydrogen bond O9-H···O12 1.93 Å; hydrogen bond N11-H···O7 2.20 Å, 0.11
3: C1-C2-O4-C5 -176°; C2-O4-C5-C6 73°; O4-C5-C6-O7 2°; C5-C6-C8-O9 -179°; C6-C8-O9-H19 2°; hydrogen bond O9-H···O7 1.94 Å, 0.66
4: C1-C2-O4-C5 -180°; C2-O4-C5-C6 62°; O4-C5-C6-O7 -141°; C5-C6-C8-O9 27°; C6-C8-O9-H19 -115°; hydrogen bond O9-H···O12 1.99 Å, 1.75

CC(=O)OCC(=O)[C@H](O)Cl:

1: C1-C2-O4-C5 180°; C2-O4-C5-C6 -62°; O4-C5-C6-O7 -39°; C5-C6-C8-O9 -176°; C6-C8-O9-H17 -18°; hydrogen bond O9-H···O7 2.06 Å, 0.00
2: C1-C2-O4-C5 177°; C2-O4-C5-C6 66°; O4-C5-C6-O7 -160°; C5-C6-C8-O9 -172°; C6-C8-O9-H17 -21°; hydrogen bond O9-H···O7 2.04 Å, 0.68
3: C1-C2-O4-C5 177°; C2-O4-C5-C6 -162°; O4-C5-C6-O7 -160°; C5-C6-C8-O9 -171°; C6-C8-O9-H17 -23°; hydrogen bond O9-H···O7 2.07 Å, 1.14
4: C1-C2-O4-C5 -175°; C2-O4-C5-C6 77°; O4-C5-C6-O7 -3°; C5-C6-C8-O9 -166°; C6-C8-O9-H17 -24°; hydrogen bond O9-H···O7 2.07 Å, 1.34
5: C1-C2-O4-C5 -179°; C2-O4-C5-C6 -176°; O4-C5-C6-O7 2°; C5-C6-C8-O9 -165°; C6-C8-O9-H17 -24°; hydrogen bond O9-H···O7 2.06 Å, 2.81

CC(=O)OCC(=O)C(O)O:

1: C1-C2-O4-C5 178°; C2-O4-C5-C6 -61°; O4-C5-C6-O7 -31°; C5-C6-C8-O9 -55°; C6-C8-O9-H17 -42°; hydrogen bond O9-H···O3 2.21 Å; hydrogen bond O10-H···O7 2.03 Å, 0.00
2: C1-C2-O4-C5 180°; C2-O4-C5-C6 -60°; O4-C5-C6-O7 -32°; C5-C6-C8-O9 180°; C6-C8-O9-H17 11°; hydrogen bond O9-H···O7 2.03 Å; hydrogen bond O10-H···O3 2.19 Å, 0.04
3: C1-C2-O4-C5 178°; C2-O4-C5-C6 -66°; O4-C5-C6-O7 -36°; C5-C6-C8-O9 -88°; C6-C8-O9-H17 33°; hydrogen bond O9-H···O3 1.99 Å, 0.47
4: C1-C2-O4-C5 178°; C2-O4-C5-C6 -67°; O4-C5-C6-O7 -18°; C5-C6-C8-O9 52°; C6-C8-O9-H17 87°; hydrogen bond O10-H···O7 2.01 Å, 0.57